## Calculated reaction enthalpies from bond strengths (gas phase, 298.15 K, bond dissociation enthalpies in kcal/mol, ±0.6 kcal/mol)

COCNC(=O)C(N)C(C)(C)C + hydrogen peroxide (OO) → CC(C)(C)C(N)O + COCNC(=O)O; broken C-C in COCNC(=O)C(N)C(C)(C)C 81.7, O-O in hydrogen peroxide (OO) 50.1; formed C-O in CC(C)(C)C(N)O 94.2, C-O in COCNC(=O)O 109.5; ΔH 131.8 - 203.7 = -71.9 kcal/mol